Computed conformers (isolated molecules, atoms numbered as in the SMILES, hydrogens last, ±0.4 kJ/mol)

CC(=O)/C=N\COC(C)=O:

conformer,shape,energy above the lowest (kJ/mol)
1,C1-C2-C4-N5 174°; C4-N5-C6-O7 -178°; N5-C6-O7-C8 78°; C6-O7-C8-C9 -176°,0.0
2,C1-C2-C4-N5 129°; C4-N5-C6-O7 -127°; N5-C6-O7-C8 76°; C6-O7-C8-C9 -178°,1.8
3,C1-C2-C4-N5 84°; C4-N5-C6-O7 6°; N5-C6-O7-C8 99°; C6-O7-C8-C9 -176°,5.6
4,C1-C2-C4-N5 179°; C4-N5-C6-O7 -178°; N5-C6-O7-C8 -179°; C6-O7-C8-C9 -180°,5.7

CC(=O)/C=N\CS:

conformer,shape,energy above the lowest (kJ/mol)
1,C1-C2-C4-N5 155°; C4-N5-C6-S7 94°; N5-C6-S7-H14 -80°,0.0
2,C1-C2-C4-N5 -173°; C4-N5-C6-S7 -82°; N5-C6-S7-H14 -74°,3.1
3,C1-C2-C4-N5 144°; C4-N5-C6-S7 -61°; N5-C6-S7-H14 93°,5.8
4,C1-C2-C4-N5 -153°; C4-N5-C6-S7 133°; N5-C6-S7-H14 57°,6.0

CC(=O)/C=N\C[N+](=O)[O-]:

conformer,shape,energy above the lowest (kJ/mol)
1,C1-C2-C4-N5 -174°; C4-N5-C6-N7 173°; N5-C6-N7-O8 130°,0.0
2,C1-C2-C4-N5 -141°; C4-N5-C6-N7 61°; N5-C6-N7-O8 166°,1.2
3,C1-C2-C4-N5 143°; C4-N5-C6-N7 -55°; N5-C6-N7-O8 0°,1.3

CC(=O)/C=N\C[Si](C)(C)C:

conformer,shape,energy above the lowest (kJ/mol)
1,C1-C2-C4-N5 163°; C4-N5-C6-Si7 99°; N5-C6-Si7-C8 -177°,0.0
2,C1-C2-C4-N5 -29°; C4-N5-C6-Si7 -95°; N5-C6-Si7-C8 -55°,10.8
3,C1-C2-C4-N5 -78°; C4-N5-C6-Si7 120°; N5-C6-Si7-C8 62°,14.0